**Enthalpies of isomers, calculated (isolated molecules, 298.15 K)**

C10H12N2O2 (±0.2 kcal/mol)

isomer,enthalpy above the lowest of these (kcal/mol)
CC(=O)N/C=C/OCc1ccncc1,2.9
CC(=O)N/C=C\OCc1ccncc1,0.0

C4H9O2P (±0.3 kcal/mol)

isomer,enthalpy above the lowest of these (kcal/mol)
CC(=O)C[P@@H]CO,37.5
CP(C)CC(=O)O,10.7
CP(C)(=O)CC=O,0.0

C9H17O2PS (±0.6 kcal/mol)

isomer,enthalpy above the lowest of these (kcal/mol)
C=C[C@@H](OC/C=C/[S@](C)=O)P(C)C,66.5
CCO[C@@H]1[C@@H]2C[C@@H](P(C)C)S[C@]12O,40.6
CP(C)O[C@@H]1C[C@@]2(C)OCC[C@H]2S1,0.2
COC(=O)[C@@H]1CSC[C@@H](P(C)C)C1,0.0